Bonds broken and formed (computed, gas phase, 298.15 K, bond dissociation enthalpies in kJ/mol, ±2 kJ/mol)

C#Cc1coc(OC)n1 + ammonia (N) → aminoacetylene (C#CN) + COc1ncco1: ΔH 52.4 kJ/mol
  broken: C-C in C#Cc1coc(OC)n1 607.2, N-H in ammonia (N) 448.6
  formed: C-N in aminoacetylene (C#CN) 505.5, C-H in COc1ncco1 497.9

Nc1ccc2nc(C=O)[nH]c2c1 + methane (C) → Cc1ccc2nc(C=O)[nH]c2c1 + ammonia (N): ΔH -7.6 kJ/mol
  broken: C-N in Nc1ccc2nc(C=O)[nH]c2c1 437.1, C-H in methane (C) 438.0
  formed: C-C in Cc1ccc2nc(C=O)[nH]c2c1 434.1, N-H in ammonia (N) 448.6

C#CC1CC(C(=O)OC)CO1 + hydrogen peroxide (OO) → COC(=O)O + C#CC1CC(O)CO1: ΔH -272.7 kJ/mol
  broken: C-C in C#CC1CC(C(=O)OC)CO1 381.3, O-O in hydrogen peroxide (OO) 209.5
  formed: C-O in COC(=O)O 468.3, C-O in C#CC1CC(O)CO1 395.2